Isomers, calculated (gas phase, 298.15 K)

**C11H10OS (±0.2 kcal/mol)**

{"isomer": "O=C[C@@H]1C=C[C@@H](c2cccs2)C=C1", "relative_enthalpy_kcal_per_mol": 0.3}
{"isomer": "O=C[C@@H]1C=C[C@H](c2cccs2)C=C1", "relative_enthalpy_kcal_per_mol": 0.0}

**C11H10N2O2 (±0.7 kcal/mol)**

{"isomer": "CC(=O)Nc1cccc2cc(C=O)[nH]c12", "relative_enthalpy_kcal_per_mol": 12.5}
{"isomer": "O=[N+]([O-])c1cc2cccc(C3CC3)c2[nH]1", "relative_enthalpy_kcal_per_mol": 103.7}
{"isomer": "CC(=O)c1cc2cccc(C(N)=O)c2[nH]1", "relative_enthalpy_kcal_per_mol": 0.0}

**C8H15NO3S (±0.2 kcal/mol)**

{"isomer": "NS(=O)(=O)[C@H]1CCC[C@@H]2OCC[C@@H]12", "relative_enthalpy_kcal_per_mol": 4.6}
{"isomer": "NS(=O)(=O)[C@H]1CCC[C@@H]2OCC[C@H]12", "relative_enthalpy_kcal_per_mol": 0.0}
{"isomer": "NS(=O)(=O)[C@H]1CCC[C@H]2OCC[C@@H]21", "relative_enthalpy_kcal_per_mol": 1.2}
{"isomer": "NS(=O)(=O)[C@H]1CCC[C@H]2OCC[C@H]21", "relative_enthalpy_kcal_per_mol": 1.4}